Reaction enthalpies from bond strengths (calculated, gas phase, 298.15 K, bond dissociation enthalpies in kcal/mol, ±0.5 kcal/mol)

CC(=O)c1nnnn1C + S (hydrogen sulfide) -> CS (methanethiol) + CC(=O)c1nnn[nH]1
Broken: C-N in CC(=O)c1nnnn1C 102.7, S-H in S (hydrogen sulfide) 90.9
Formed: C-S in CS (methanethiol) 74.4, N-H in CC(=O)c1nnn[nH]1 115.7
ΔH = 193.6 - 190.1 = 3.5 kcal/mol